**Enthalpies of isomers (calculated, isolated molecules, 298.15 K)**

C9H15Cl (±0.2 kcal/mol)

| isomer | ΔH relative to the lowest isomer listed (kcal/mol) |
| --- | --- |
| Cl[C@@H]1CC[C@H](C2CC2)CC1 | 0.3 |
| Cl[C@@H]1CC[C@@H](C2CC2)CC1 | 0.0 |

C15H13N3O (±0.8 kcal/mol)

| isomer | ΔH relative to the lowest isomer listed (kcal/mol) |
| --- | --- |
| C=Cc1cccc2c(CNc3ncon3)cccc12 | 37.2 |
| Cc1cccc(COc2cccc3nnccc23)n1 | 31.4 |
| Cc1nnccc1[C@H](O)c1cccc2ncccc12 | 26.5 |
| OCc1cnnc(Cc2ccc3ccccc3n2)c1 | 25.3 |
| O=C([C@H]1CCN1)n1ccc2cc3cnccc3cc21 | 18.6 |
| Cc1cccc(OCc2ccnc3nccnc23)c1 | 15.6 |
| CN(c1ccc(O)cc1)c1cccc2cncnc12 | 12.0 |
| O=C(CNc1cccc2nc[nH]c12)c1ccccc1 | 0.0 |

C9H7F3O2 (±0.2 kcal/mol)

| isomer | ΔH relative to the lowest isomer listed (kcal/mol) |
| --- | --- |
| FC(F)(F)[C@H]1O[C@H]1Oc1ccccc1 | 2.4 |
| FC(F)(F)[C@H]1O[C@@H]1Oc1ccccc1 | 0.0 |

C5H11N5O3S (±0.6 kcal/mol)

| isomer | ΔH relative to the lowest isomer listed (kcal/mol) |
| --- | --- |
| CN(C)CN(C)S(=O)(=O)c1nnno1 | 59.4 |
| COc1nnn(CNCS(C)(=O)=O)n1 | 28.5 |
| C[C@H](CN)Oc1nnc(S(N)(=O)=O)[nH]1 | 0.0 |

C4H5ClF3NO3S (±0.2 kcal/mol)

| isomer | ΔH relative to the lowest isomer listed (kcal/mol) |
| --- | --- |
| NS(=O)(=O)[C@]1(OC(F)(F)F)C[C@@H]1Cl | 0.8 |
| NS(=O)(=O)[C@]1(OC(F)(F)F)C[C@H]1Cl | 0.0 |

C9H12ClN3O3 (±0.3 kcal/mol)

| isomer | ΔH relative to the lowest isomer listed (kcal/mol) |
| --- | --- |
| COc1cc(O[C@H](C)[C@H](Cl)C(N)=O)ncn1 | 0.1 |
| COc1cc(O[C@H](C)[C@@H](Cl)C(N)=O)ncn1 | 0.0 |

C14H13NO3 (±0.8 kcal/mol)

| isomer | ΔH relative to the lowest isomer listed (kcal/mol) |
| --- | --- |
| O=[N+]([O-])c1ccc([C@@H]2C=C[C@H]([C@H]3CO3)C=C2)cc1 | 133.9 |
| O=[N+]([O-])COc1cccc(Cc2ccccc2)c1 | 94.3 |
| C=C[C@H](OC/C=C/C(=O)O)c1ccc(C#N)cc1 | 54.5 |
| CC(=O)C[C@H](O)/C=C/C(=O)c1ccc(C#N)cc1 | 44.5 |
| Nc1ccc(COC(=O)/C=C/c2ccco2)cc1 | 40.8 |
| COC(=O)/C=C/c1cc2ccc(OC)cc2cn1 | 34.9 |
| Nc1ccc([C@H]2COC(=O)[C@H]2c2ccco2)cc1 | 31.6 |
| CC(=O)CC(=O)CCC(=O)c1ccc(C#N)cc1 | 30.5 |
| O=C(OCc1ccccc1)OCc1ccncc1 | 25.6 |
| O=C(O)[C@H](Nc1ccccc1)Oc1ccccc1 | 24.1 |
| COC(=O)c1ccc2cccc(NC(C)=O)c2c1 | 1.1 |
| CC(=O)Nc1ccc2cccc(OC(C)=O)c2c1 | 0.0 |

C8H11BrN4O5 (±0.3 kcal/mol)

| isomer | ΔH relative to the lowest isomer listed (kcal/mol) |
| --- | --- |
| N#COCC[C@]1(Br)CN(C(N)=O)CO[C@H]1[N+](=O)[O-] | 0.9 |
| N#COCC[C@]1(Br)CN(C(N)=O)CO[C@@H]1[N+](=O)[O-] | 0.0 |